Computed bonds broken and formed (isolated molecules, 298.15 K, bond dissociation enthalpies in kcal/mol, from a machine-learned potential, ±0.6 kcal/mol)

CC(=O)NCOCOC[N+](=O)[O-] + N (ammonia) -> CC(N)=O (acetamide) + NCOCOC[N+](=O)[O-]: ΔH 4.8 kcal/mol
  broken: C-N in CC(=O)NCOCOC[N+](=O)[O-] 99.2, N-H in N (ammonia) 107.2
  formed: C-N in CC(N)=O (acetamide) 98.0, N-H in NCOCOC[N+](=O)[O-] 103.6